# Calculated bond dissociation enthalpies of CC#CCCC(C)Br (isolated molecules, 298.15 K, machine-learned potential, ±0.02 eV)

| bond | radicals formed | bond dissociation enthalpy (eV) |
| --- | --- | --- |
| C-C | [CH3] (methyl radical) + [C]#CCCC(C)Br | 5.434 |
| C-C | [C]#CC + [CH2]CC(C)Br | 5.426 |
| C-C | [CH2]C#CC + [CH2]C(C)Br | 3.336 |
| C-C | [CH2]CC#CC + C[CH]Br | 3.935 |
| C-C | CC#CCC[CH]Br + [CH3] (methyl radical) | 3.918 |
| C-Br | CC#CCC[CH]C + [Br] (bromine atom) | 3.133 |
| C-H | [CH2]C#CCCC(C)Br + [H] (hydrogen atom) | 3.943 |
| C-H | CC#C[CH]CC(C)Br + [H] (hydrogen atom) | 3.878 |
| C-H | CC#CC[CH]C(C)Br + [H] (hydrogen atom) | 4.219 |
| C-H | CC#CCC[C](C)Br + [H] (hydrogen atom) | 4.253 |
| C-H | [CH2]C(Br)CCC#CC + [H] (hydrogen atom) | 4.350 |